## Computed isomers (isolated molecules, 298.15 K)

### C11H11N3O5 (±1.2 kJ/mol)

| isomer | enthalpy above the lowest of these (kJ/mol) |
| --- | --- |
| Cc1cc([C@@H](O)c2cnc(C(=O)[C@H](O)C=O)o2)n[nH]1 | 0.0 |
| Cc1cc([C@@H](O)c2cnc(C(=O)[C@@H](O)C=O)o2)n[nH]1 | 0.0 |

### C8H15NO (±0.8 kJ/mol)

| isomer | enthalpy above the lowest of these (kJ/mol) |
| --- | --- |
| COC[C@@H]1C[N@]1C1CCC1 | 11.3 |
| COC[C@@H]1C[N@@]1C1CCC1 | 0.0 |

### C6H13NOS (±0.8 kJ/mol)

| isomer | enthalpy above the lowest of these (kJ/mol) |
| --- | --- |
| C[S@@](=O)[C@@H]1CC[C@H]1CN | 1.3 |
| C[S@@](=O)[C@H]1CC[C@H]1CN | 2.7 |
| C[S@@](=O)[C@H]1CC[C@@H]1CN | 0.0 |
| C[S@@](=O)[C@@H]1CC[C@@H]1CN | 5.2 |

### C4H8Cl2 (±1.2 kJ/mol)

| isomer | enthalpy above the lowest of these (kJ/mol) |
| --- | --- |
| ClCCCCCl | 5.8 |
| CC(C)C(Cl)Cl | 5.3 |
| CC(CCl)CCl | 0.0 |

### C20H29NOS2 (±4 kJ/mol)

| isomer | enthalpy above the lowest of these (kJ/mol) |
| --- | --- |
| N[C@@H]1COC[C@@H]1CS[C@@H]1CC[C@@H](Cc2cccc3c2CCSC3)C1 | 0.0 |
| CCc1ccccc1[C@@H](C)[C@@]12CCSC[C@@H](/C=N/O)C[C@H]1CCS2 | 151.2 |

### C4H5NO2 (±1.4 kJ/mol)

| isomer | enthalpy above the lowest of these (kJ/mol) |
| --- | --- |
| O=C[C@@H]1CNC1=O | 108.0 |
| Nc1cocc1O | 140.4 |
| COC(=O)[C@@H]1C=N1 | 223.4 |
| OCc1cocn1 | 107.2 |
| O=[N+]([O-])C1=CCC1 | 444.2 |
| CC(=O)O[C@@H]1C=N1 | 210.6 |
| C=C=CC[N+](=O)[O-] | 458.5 |
| C#CNCC(=O)O | 195.9 |
| Nc1ccc(O)o1 | 112.0 |
| N#CCCC(=O)O | 0.0 |
| [C-]#[N+]COC(C)=O | 140.4 |
| COc1ncco1 | 120.3 |

### C6H10O6S2 (±1 kJ/mol)

| isomer | enthalpy above the lowest of these (kJ/mol) |
| --- | --- |
| CS(=O)(=O)[C@@H]1C[C@@H](S(C)(=O)=O)C(=O)O1 | 0.0 |
| CS(=O)(=O)[C@@H]1C[C@H](S(C)(=O)=O)C(=O)O1 | 12.9 |

### C10H18 (±0.8 kJ/mol)

| isomer | enthalpy above the lowest of these (kJ/mol) |
| --- | --- |
| C=C[C@@H]1CC[C@@H](C(C)C)C1 | 0.8 |
| C=C[C@@H]1CC[C@H](C(C)C)C1 | 0.0 |